Tautomeric equilibria, computed (isolated molecules, 298.15 K, machine-learned potential, ±0.017 eV)

tautomer A	tautomer B	ΔH (A to B) (eV)	ΔG (A to B) (eV)
CCCCCC=[N+]([O-])O	CCCCCC[N+](=O)[O-]	-0.513	-0.537
C#CCCCC(=N)O	C#CCCCC(N)=O	-0.511	-0.533
C#CCCC=C(N)O	C#CCCCC(N)=O	-0.996	-1.019
C#CC=C(O)OCCC	C#CCC(=O)OCCC	-0.765	-0.767
C=CC1C=C(O)NCC1	C=CC1CCNC(=O)C1	-0.931	-0.909
C=CC1CCN=C(O)C1	C=CC1CCNC(=O)C1	-0.401	-0.385
COC(O)=C1CCC1	COC(=O)C1CCC1	-1.304	-1.261
OC(F)=Cc1ccco1	O=C(F)Cc1ccco1	-0.674	-0.708
OC=CC=CC1CO1	O=CCC=CC1CO1	-0.117	-0.132
CN(CC=N)CCF	CN(C=CN)CCF	-0.097	-0.089